# Proton affinities (computed, isolated molecules, 298.15 K, from a machine-learned potential, ±0.02 eV)

## C=CC(SC#N)C(=O)O

ion formed	atom	proton affinity (eV)
C=CC(SC#[NH+])C(=O)O	N	8.406
C=CC(SC#N)C(O)=[OH+]	O	8.094
C=CC([SH+]C#N)C(=O)O	S	7.374
C=CC(SC#N)C(=O)[OH2+]	O	7.352

## C=CC(SC#N)C(=O)OC

ion formed	atom	proton affinity (eV)
C=CC(SC#[NH+])C(=O)OC	N	8.513
C=CC(SC#N)C(=[OH+])OC	O	8.391
C=CC(SC#N)C(=O)[OH+]C	O	7.683
C=CC([SH+]C#N)C(=O)OC	S	7.526